Reaction enthalpies from bond strengths (computed, gas phase, 298.15 K, bond dissociation enthalpies in kJ/mol, machine-learned potential, ±2 kJ/mol)

C=CCOC(=O)CCCl + Cl -> ClCCCl + C=CCOC=O; broken C-C in C=CCOC(=O)CCCl 387.6, Cl-H in Cl 431.1; formed C-Cl in ClCCCl 350.0, C-H in C=CCOC=O 414.1; ΔH 818.7 - 764.1 = 54.6 kJ/mol

C=CCOC(=O)CCO + C -> C=CCOC(C)=O + CCO; broken C-C in C=CCOC(=O)CCO 401.4, C-H in C 438.0; formed C-C in C=CCOC(C)=O 394.2, C-H in CCO 426.3; ΔH 839.4 - 820.5 = 18.9 kJ/mol